Conformers, calculated (gas phase, atoms numbered as in the SMILES, hydrogens last, from a machine-learned potential, ±0.4 kJ/mol)

COC(=O)/C=C(\C)[C@@H]1CO1:

conformer	shape	ΔE (kJ/mol)
1	C1-O2-C3-O4 0°; O2-C3-C5-C6 -176°; C5-C6-C8-C9 73°	0.00
2	C1-O2-C3-O4 1°; O2-C3-C5-C6 12°; C5-C6-C8-C9 -138°	7.09
3	C1-O2-C3-O4 0°; O2-C3-C5-C6 178°; C5-C6-C8-C9 -45°	7.28
4	C1-O2-C3-O4 0°; O2-C3-C5-C6 -12°; C5-C6-C8-C9 69°	7.47
5	C1-O2-C3-O4 0°; O2-C3-C5-C6 9°; C5-C6-C8-C9 -46°	14.22

C=CO[C@@H](/C=C\CC(C)=O)c1ccc(F)cc1:

conformer	shape	ΔE (kJ/mol)
1	C1-C2-O3-C4 0°; C2-O3-C4-C5 76°; O3-C4-C5-C6 -133°; C5-C6-C7-C8 -105°; C6-C7-C8-C9 -76°	0.00
2	C1-C2-O3-C4 -2°; C2-O3-C4-C5 73°; O3-C4-C5-C6 62°; C5-C6-C7-C8 106°; C6-C7-C8-C9 -156°	1.03
3	C1-C2-O3-C4 2°; C2-O3-C4-C5 74°; O3-C4-C5-C6 -167°; C5-C6-C7-C8 80°; C6-C7-C8-C9 77°	1.89
4	C1-C2-O3-C4 2°; C2-O3-C4-C5 165°; O3-C4-C5-C6 -148°; C5-C6-C7-C8 -121°; C6-C7-C8-C9 81°	2.53

O=C(CCl)CCC(=O)c1cccs1:

conformer	shape	ΔE (kJ/mol)
1	O1-C2-C3-Cl4 -132°; O1-C2-C5-C6 -37°; C2-C5-C6-C7 -64°; C5-C6-C7-O8 2°; C6-C7-C9-C10 -1°	0.00
2	O1-C2-C3-Cl4 132°; O1-C2-C5-C6 37°; C2-C5-C6-C7 64°; C5-C6-C7-O8 -2°; C6-C7-C9-C10 180°	3.09
3	O1-C2-C3-Cl4 -7°; O1-C2-C5-C6 -39°; C2-C5-C6-C7 -66°; C5-C6-C7-O8 0°; C6-C7-C9-C10 -2°	4.96
4	O1-C2-C3-Cl4 -114°; O1-C2-C5-C6 9°; C2-C5-C6-C7 -175°; C5-C6-C7-O8 2°; C6-C7-C9-C10 -1°	9.39

C=C/C=C(\C(=O)C1CC1)c1ccncc1:

conformer	shape	ΔE (kJ/mol)
1	C1-C2-C3-C4 -180°; C3-C4-C5-O6 -40°; C4-C5-C7-C8 143°; C3-C4-C10-C11 143°	0.00
2	C1-C2-C3-C4 -180°; C3-C4-C5-O6 -120°; C4-C5-C7-C8 145°; C3-C4-C10-C11 146°	4.34
3	C1-C2-C3-C4 178°; C3-C4-C5-O6 131°; C4-C5-C7-C8 144°; C3-C4-C10-C11 152°	6.00
4	C1-C2-C3-C4 -38°; C3-C4-C5-O6 129°; C4-C5-C7-C8 -137°; C3-C4-C10-C11 -29°	17.00

CNC(=S)NP(C)C:

conformer	shape	ΔE (kJ/mol)
1	C1-N2-C3-S4 -1°; N2-C3-N5-P6 -2°; C3-N5-P6-C7 131°	0.00
2	C1-N2-C3-S4 176°; N2-C3-N5-P6 176°; C3-N5-P6-C7 -176°	16.33
3	C1-N2-C3-S4 180°; N2-C3-N5-P6 -180°; C3-N5-P6-C7 -53°	17.97

C[P@@](CC(F)(F)F)[C@H]1CCCCN1:

conformer	shape	ΔE (kJ/mol)
1	C1-P2-C3-C4 -81°; P2-C3-C4-F5 180°; C1-P2-C8-C9 -178°; P2 on C8 equatorial	0.00
2	C1-P2-C3-C4 -142°; P2-C3-C4-F5 63°; C1-P2-C8-C9 -176°; P2 on C8 equatorial	0.80
3	C1-P2-C3-C4 -172°; P2-C3-C4-F5 61°; C1-P2-C8-C9 -43°; P2 on C8 equatorial	2.80
4	C1-P2-C3-C4 -153°; P2-C3-C4-F5 -180°; C1-P2-C8-C9 67°; P2 on C8 equatorial	6.67
5	C1-P2-C3-C4 -89°; P2-C3-C4-F5 178°; C1-P2-C8-C9 65°; P2 on C8 equatorial	6.69